# Computed geometry and vibrations (isolated molecules, Å, at the energy minimum)

## C[P@@H]c1ccc(F)cc1, C7H8FP

Frequencies (harmonic, cm-1): 36, 87, 181, 187, 249, 343, 371, 416, 420, 520, 628, 641, 695, 719, 728, 833, 835, 840, 880, 911, 963, 982, 1030, 1036, 1109, 1126, 1181, 1266, 1302, 1322, 1324, 1425, 1473, 1478, 1535, 1630, 1643, 2399, 3040, 3131, 3134, 3179, 3183, 3215, 3217
Zero-point energy: 340 kJ/mol
Entropy at 298.15 K (vibrations below 60 cm^-1 counted as 60): 387.9 J/(mol K)
Rotational constants (GHz): 3.868, 0.715, 0.657

17
C[P@@H]c1ccc(F)cc1
H -2.345 -0.113 0.488
H 1.158 1.655 3.270
C 0.826 1.458 2.251
H 0.115 2.233 1.971
P -0.037 -0.172 2.202
H 1.515 -0.909 -2.499
C -0.594 -0.603 -2.339
H 1.679 1.502 1.577
C -1.693 -0.378 -1.534
C -1.493 -0.275 -0.160
C -0.217 -0.379 0.396
F -0.772 -0.709 -3.665
H 1.863 -0.700 -0.046
H -2.675 -0.295 -1.974
H 1.114 -0.978 2.349
C 0.688 -0.727 -1.829
C 0.867 -0.609 -0.457

## N[C@@H]1CC[C@@H](Br)C1, C5H10BrN

Frequencies (harmonic, cm-1): 15, 171, 223, 284, 296, 390, 400, 531, 647, 742, 824, 869, 893, 923, 931, 964, 1011, 1034, 1075, 1099, 1147, 1184, 1228, 1236, 1259, 1318, 1322, 1344, 1355, 1389, 1398, 1483, 1487, 1502, 1658, 3006, 3053, 3065, 3082, 3102, 3113, 3134, 3151, 3500, 3585
Zero-point energy: 391 kJ/mol
Entropy at 298.15 K (vibrations below 60 cm^-1 counted as 60): 362.5 J/(mol K)
Rotational constants (GHz): 4.650, 0.873, 0.817

17
N[C@@H]1CC[C@@H](Br)C1
H -0.396 -2.389 0.050
H -0.486 -1.395 -1.401
H -0.286 0.603 1.924
Br -2.349 -1.283 1.748
H 1.346 1.202 -1.848
H 1.578 1.274 0.589
C -0.517 0.765 0.872
C -0.305 -1.375 -0.328
H 0.270 2.249 -1.226
C 0.778 0.742 0.065
H 1.809 -0.990 -0.793
H -2.081 -0.102 -0.382
H -1.061 1.706 0.787
C 1.065 -0.753 -0.033
H 1.444 -1.104 0.928
N 0.514 1.268 -1.275
C -1.321 -0.419 0.323

## N[C@@H]1CC[C@H](Br)C1, C5H10BrN

Frequencies (harmonic, cm-1): 8, 162, 255, 265, 293, 369, 449, 515, 590, 644, 817, 860, 894, 918, 932, 978, 1004, 1066, 1094, 1133, 1157, 1172, 1224, 1253, 1278, 1298, 1322, 1342, 1348, 1362, 1432, 1485, 1490, 1505, 1659, 3024, 3034, 3044, 3058, 3101, 3120, 3129, 3139, 3492, 3582
Zero-point energy: 391 kJ/mol
Entropy at 298.15 K (vibrations below 60 cm^-1 counted as 60): 363.7 J/(mol K)
Rotational constants (GHz): 4.114, 0.878, 0.801

17
N[C@@H]1CC[C@H](Br)C1
H 0.627 1.447 1.524
H -0.820 -0.233 -1.507
C 0.898 0.277 -0.318
H -0.030 -2.078 0.793
H 2.070 0.800 -1.906
H -0.602 -0.433 2.330
H 0.420 -1.495 -1.535
Br -2.715 0.430 1.449
C -0.853 -0.163 1.311
N 1.491 1.255 -1.213
H 0.764 1.751 -1.716
C -0.071 -0.754 -0.904
H 1.720 -0.260 0.164
H -0.573 1.713 0.268
C 0.041 0.953 0.754
C -0.712 -1.353 0.344
H -1.656 -1.858 0.162

## CN(Cc1ccccc1)C(=O)C[S@@](C)=O, C11H15NO2S

Frequencies (harmonic, cm-1): 22, 47, 49, 56, 107, 125, 139, 177, 198, 211, 250, 258, 306, 332, 364, 390, 412, 429, 465, 505, 557, 601, 626, 655, 696, 710, 743, 773, 807, 820, 868, 881, 923, 961, 977, 996, 997, 1015, 1018, 1040, 1052, 1091, 1109, 1135, 1150, 1172, 1173, 1206, 1221, 1232, 1269, 1313, 1333, 1346, 1360, 1390, 1437, 1450, 1456, 1468, 1476, 1488, 1491, 1515, 1535, 1539, 1634, 1654, 1707, 3033, 3038, 3050, 3086, 3118, 3123, 3150, 3154, 3156, 3164, 3166, 3174, 3184, 3195, 3206
Zero-point energy: 645 kJ/mol
Entropy at 298.15 K (vibrations below 60 cm^-1 counted as 60): 521.4 J/(mol K)
Rotational constants (GHz): 0.986, 0.331, 0.294

30
CN(Cc1ccccc1)C(=O)C[S@@](C)=O
C 0.090 1.377 -0.738
C 0.359 3.106 -2.403
H 0.492 2.424 -4.436
H 1.965 -1.269 3.793
S -0.255 -0.551 3.317
H 1.729 0.495 3.949
H -2.547 -1.981 0.119
H -2.138 -0.448 0.947
H 1.899 -0.253 2.325
C 0.208 2.723 -1.076
H 0.271 0.041 -3.844
H -0.555 -1.583 -2.167
H -2.294 -0.493 -0.800
H 0.183 -2.814 2.745
C 0.262 -1.786 0.887
H 0.450 4.152 -2.661
N -0.543 -1.340 -0.104
H -0.038 1.095 0.300
H -1.425 -2.268 2.213
C 0.118 0.403 -1.733
C -0.367 -2.020 2.244
C -1.964 -1.061 0.066
C 1.528 -0.382 3.339
C 0.257 0.793 -3.065
O -0.783 0.600 2.540
C 0.382 2.135 -3.400
O 1.463 -1.986 0.745
C 0.039 -1.071 -1.405
H 1.036 -1.507 -1.403
H 0.181 3.470 -0.295